## Computed bonds broken and formed (gas phase, 298.15 K, bond dissociation enthalpies in kJ/mol, ±2 kJ/mol)

SC1CCN(C2CC2)C1 + hydrogen sulfide (S) → SC1CCN(S)C1 + cyclopropane (C1CC1)
Broken: N-C in SC1CCN(C2CC2)C1 372.1, S-H in hydrogen sulfide (S) 380.5
Formed: N-S in SC1CCN(S)C1 249.0, C-H in cyclopropane (C1CC1) 454.7
ΔH = 752.6 - 703.7 = 48.9 kJ/mol

C=C(C=CC(C)=O)CCl + hydrogen ([H][H]) → acetaldehyde (CC=O) + C=CC(=C)CCl
Broken: C-C in C=C(C=CC(C)=O)CCl 404.6, H-H in hydrogen ([H][H]) 435.4
Formed: C-H in acetaldehyde (CC=O) 372.9, C-H in C=CC(=C)CCl 466.1
ΔH = 840.0 - 839.0 = 1.0 kJ/mol

Cc1c[nH]c2cc(S)ccc12 + chlorine (ClCl) → hydrogen chloride (Cl) + Sc1ccc2c(CCl)c[nH]c2c1
Broken: H-C in Cc1c[nH]c2cc(S)ccc12 373.3, Cl-Cl in chlorine (ClCl) 242.0
Formed: H-Cl in hydrogen chloride (Cl) 431.1, C-Cl in Sc1ccc2c(CCl)c[nH]c2c1 300.4
ΔH = 615.3 - 731.5 = -116.2 kJ/mol

CC(=O)C1CC(Cc2ccccc2)C(=O)O1 + hydrogen peroxide (OO) → O=C1OC(O)CC1Cc1ccccc1 + acetic acid (CC(=O)O)
Broken: C-C in CC(=O)C1CC(Cc2ccccc2)C(=O)O1 341.5, O-O in hydrogen peroxide (OO) 209.5
Formed: C-O in O=C1OC(O)CC1Cc1ccccc1 423.4, C-O in acetic acid (CC(=O)O) 457.5
ΔH = 551.0 - 880.9 = -329.9 kJ/mol

O=[N+]([O-])c1ccc(Br)cn1 + chloromethane (CCl) → bromomethane (CBr) + O=[N+]([O-])c1ccc(Cl)cn1
Broken: Br-C in O=[N+]([O-])c1ccc(Br)cn1 342.5, C-Cl in chloromethane (CCl) 349.7
Formed: Br-C in bromomethane (CBr) 293.5, C-Cl in O=[N+]([O-])c1ccc(Cl)cn1 404.3
ΔH = 692.2 - 697.8 = -5.6 kJ/mol

C=CC=C(Oc1ccccc1)C(=O)S + hydrogen sulfide (S) → thiophenol (Sc1ccccc1) + C=CC=C(O)C(=O)S
Broken: C-O in C=CC=C(Oc1ccccc1)C(=O)S 292.8, S-H in hydrogen sulfide (S) 380.5
Formed: C-S in thiophenol (Sc1ccccc1) 366.4, O-H in C=CC=C(O)C(=O)S 336.0
ΔH = 673.3 - 702.4 = -29.1 kJ/mol

C=CC=CC(=O)C(C)C + hydrogen bromide (Br) → C=CC=CC(=O)Br + propane (CCC)
Broken: C-C in C=CC=CC(=O)C(C)C 340.7, Br-H in hydrogen bromide (Br) 364.7
Formed: C-Br in C=CC=CC(=O)Br 287.9, C-H in propane (CCC) 411.8
ΔH = 705.4 - 699.7 = 5.7 kJ/mol